Relaxed molecules, calculated positions (Å). Atoms in the order of the SMILES, hydrogens last

**CC[C@H]1N[C@H]1S**

{"atoms": ["C", "C", "C", "N", "C", "S", "H", "H", "H", "H", "H", "H", "H", "H", "H"],
 "positions": [[1.04, -1.595, -0.527], [0.997, -0.342, 0.339], [-0.401, -0.036, 0.805], [-0.774, 1.313, 1.258], [-1.347, 0.783, 0.011], [-0.829, 1.392, -1.58], [0.446, -1.46, -1.431], [0.64, -2.454, 0.01], [2.061, -1.83, -0.825], [1.629, -0.474, 1.22], [1.394, 0.511, -0.212], [-0.851, -0.818, 1.407], [-0.022, 1.951, 1.012], [-2.403, 0.561, 0.075], [-1.584, 2.497, -1.561]]}

**O[C@H]1CCC=C1CF**

{"atoms": ["O", "C", "C", "C", "C", "C", "C", "F", "H", "H", "H", "H", "H", "H", "H", "H", "H"],
 "positions": [[-0.875, -1.653, -0.749], [-0.903, -0.49, 0.077], [-0.305, -0.845, 1.436], [1.174, -0.423, 1.366], [1.188, 0.567, 0.237], [0.041, 0.566, -0.446], [-0.292, 1.401, -1.626], [-0.697, 0.571, -2.683], [-0.976, -1.365, -1.66], [-1.933, -0.129, 0.159], [-0.446, -1.902, 1.646], [-0.812, -0.27, 2.211], [1.527, 0.008, 2.303], [1.83, -1.264, 1.133], [2.046, 1.18, -0.008], [-1.131, 2.068, -1.428], [0.564, 1.978, -1.971]]}

**C[S@](=O)C[C@H](Cl)C(=O)O**

{"atoms": ["C", "S", "O", "C", "C", "Cl", "C", "O", "O", "H", "H", "H", "H", "H", "H", "H"],
 "positions": [[0.185, 1.289, -1.91], [-1.17, 0.813, -0.84], [-1.038, 1.658, 0.391], [-0.548, -0.823, -0.372], [0.643, -0.726, 0.591], [1.898, -1.888, 0.142], [0.185, -0.94, 2.041], [0.494, -1.884, 2.706], [-0.621, 0.024, 2.484], [0.148, 0.679, -2.81], [0.018, 2.333, -2.16], [1.138, 1.175, -1.398], [-0.274, -1.339, -1.29], [-1.386, -1.349, 0.085], [1.096, 0.263, 0.538], [-0.766, 0.719, 1.803]]}

**CS/C=C\N(C)Cc1ccc(C(F)(F)F)cc1**

{"atoms": ["C", "S", "C", "C", "N", "C", "C", "C", "C", "C", "C", "C", "F", "F", "F", "C", "C", "H", "H", "H", "H", "H", "H", "H", "H", "H", "H", "H", "H", "H", "H"],
 "positions": [[-0.759, 3.346, 1.003], [-0.397, 2.949, -0.719], [1.342, 2.751, -0.606], [2.11, 1.706, -0.989], [1.823, 0.509, -1.594], [2.807, -0.55, -1.493], [0.484, 0.07, -1.909], [-0.239, -0.651, -0.794], [0.014, -0.351, 0.544], [-0.683, -0.996, 1.555], [-1.648, -1.948, 1.234], [-2.362, -2.656, 2.343], [-3.433, -3.327, 1.912], [-2.78, -1.804, 3.288], [-1.565, -3.545, 2.957], [-1.907, -2.26, -0.094], [-1.198, -1.613, -1.099], [-0.551, 2.493, 1.646], [-0.175, 4.206, 1.323], [-1.817, 3.593, 1.058], [1.88, 3.611, -0.228], [3.175, 1.835, -0.835], [2.66, -1.173, -0.604], [2.742, -1.188, -2.373], [3.804, -0.118, -1.452], [0.551, -0.598, -2.771], [-0.105, 0.936, -2.209], [0.758, 0.394, 0.793], [-0.486, -0.758, 2.591], [-2.652, -3.001, -0.34], [-1.397, -1.859, -2.134]]}

**O=C1NC(=O)[C@H](CO)N1**

{"atoms": ["O", "C", "N", "C", "O", "C", "C", "O", "N", "H", "H", "H", "H", "H", "H"],
 "positions": [[-1.945, 1.82, 1.772], [-1.141, 1.253, 1.082], [-0.616, 1.731, -0.131], [0.315, 0.893, -0.674], [0.875, 1.008, -1.74], [0.475, -0.26, 0.306], [0.286, -1.588, -0.424], [1.349, -1.823, -1.312], [-0.558, 0.03, 1.277], [-0.953, 2.573, -0.565], [1.48, -0.228, 0.732], [0.284, -2.402, 0.299], [-0.684, -1.582, -0.931], [1.422, -1.049, -1.884], [-0.59, -0.377, 2.193]]}

**NCC=C=CCCl**

{"atoms": ["N", "C", "C", "C", "C", "C", "Cl", "H", "H", "H", "H", "H", "H", "H", "H"],
 "positions": [[-0.487, -1.042, 1.903], [-1.653, -0.464, 1.263], [-1.468, 0.054, -0.148], [-0.332, 0.006, -0.791], [0.833, -0.034, -1.39], [1.819, 1.08, -1.28], [3.262, 0.556, -0.343], [0.276, -0.376, 1.91], [-0.158, -1.837, 1.37], [-2.447, -1.212, 1.253], [-2.018, 0.357, 1.883], [-2.335, 0.485, -0.638], [1.115, -0.895, -1.983], [2.195, 1.386, -2.251], [1.398, 1.933, -0.76]]}